Proton affinities, computed (isolated molecules, 298.15 K, from a machine-learned potential, ±2 kJ/mol)

**C#CN1CCN(C2CC2)CC1**

| ion formed | atom | proton affinity (kJ/mol) |
| --- | --- | --- |
| C#CN1CC[NH+](C2CC2)CC1 | N | 942.5 |
| C#C[NH+]1CCN(C2CC2)CC1 | N | 890.0 |

**O=Cc1nccnn1**

| ion formed | atom | proton affinity (kJ/mol) |
| --- | --- | --- |
| O=Cc1nccn[nH+]1 | N | 863.5 |
| O=Cc1ncc[nH+]n1 | N | 833.6 |
| O=Cc1nncc[nH+]1 | N | 830.2 |
| [OH+]=Cc1nccnn1 | O | 787.2 |

**COCc1cn(Cn2cnc(CCC3COCO3)n2)c(C)n1**

| ion formed | atom | proton affinity (kJ/mol) |
| --- | --- | --- |
| COCc1cn(Cn2cnc(CCC3COCO3)n2)c(C)[nH+]1 | N | 988.5 |
| COCc1cn(Cn2c[nH+]c(CCC3COCO3)n2)c(C)n1 | N | 971.8 |
| COCc1cn(Cn2cnc(CCC3COC[OH+]3)n2)c(C)n1 | O | 948.0 |
| C[OH+]Cc1cn(Cn2cnc(CCC3COCO3)n2)c(C)n1 | O | 947.1 |
| COCc1cn(Cn2cnc(CCC3COCO3)[nH+]2)c(C)n1 | N | 944.1 |